A relaxed molecule: computed positions (Å); atoms in the order of the SMILES, hydrogens last

C1: at (-3.019, -0.902, -0.564)
O2: at (-2.008, -1.178, -1.509)
C3: at (-0.737, -0.899, -1.115)
C4: at (-0.361, -0.445, 0.087)
N5: at (0.977, -0.255, 0.478)
C6: at (2.012, -0.550, -0.490)
C7: at (1.213, 0.782, 1.384)
N8: at (1.129, 2.209, 0.790)
O9: at (1.034, 2.323, -0.418)
O10: at (1.181, 3.122, 1.598)
H11: at (-3.959, -1.166, -1.035)
H12: at (-2.881, -1.500, 0.341)
H13: at (-3.025, 0.157, -0.298)
H14: at (-0.035, -1.104, -1.907)
H15: at (-1.080, -0.231, 0.865)
H16: at (2.983, -0.410, -0.019)
H17: at (1.924, -1.590, -0.800)
H18: at (1.953, 0.093, -1.371)
H19: at (2.217, 0.742, 1.799)
H20: at (0.481, 0.804, 2.187)

Bonds of each atom but hydrogen, with their lengths:
C1: O2 1.411, H11 1.084, H12 1.093, H13 1.092
O2: C1 1.411, C3 1.360
C3: O2 1.360, C4 1.339, H14 1.078
C4: C3 1.339, N5 1.407, H15 1.081
N5: C4 1.407, C6 1.448, C7 1.397
C6: N5 1.448, H16 1.088, H17 1.089, H18 1.092
C7: N5 1.397, N8 1.548, H19 1.087, H20 1.087
N8: C7 1.548, O9 1.217, O10 1.220
O9: N8 1.217
O10: N8 1.220

Double bonds: C3=C4, N8=O9

SMILES: CO/C=C/N(C)C[N+](=O)[O-]